Tautomeric equilibria (computed, isolated molecules, 298.15 K, machine-learned potential, ±1.5 kJ/mol)

tautomer A   tautomer B   ΔH (A to B) (kJ/mol)  ΔG (A to B) (kJ/mol)  B at equilibrium (%)
C=C(O)COCCC  CCCOCC(C)=O  -41.6                 -46.4                 >99
CCCOC=C(C)O  CCCOCC(C)=O  -29.8                 -32.0                 >99